# Electron affinities of radicals, calculated (isolated molecules, 298.15 K, ±2 kJ/mol)

radical: anion; electron affinity (kJ/mol)
- [CH2]C(=O)NCC(C)N(C)C: [CH2-]C(=O)NCC(C)N(C)C; 145.1
- CC(=O)[N]CC(C)N(C)C: CC(=O)[N-]CC(C)N(C)C; 261.1
- [CH2]S(=O)(=O)c1c[nH]c(N(C)C)n1: [CH2-]S(=O)(=O)c1c[nH]c(N(C)C)n1; 198.0
- CN(C)C1=NC(S(C)(=O)=O)=C[N]1: CN(C)c1nc(S(C)(=O)=O)c[n-]1; 262.3
- [CH2]C(=O)NC1CC(OC(C)=O)C(=O)O1: [CH2-]C(=O)NC1CC(OC(C)=O)C(=O)O1; 209.1
- CC(=O)[N]C1CC(OC(C)=O)C(=O)O1: CC(=O)[N-]C1CC(OC(C)=O)C(=O)O1; 338.0
- CC(=O)NC1C[C](OC(C)=O)C(=O)O1: CC(=O)NC1C[C-](OC(C)=O)C(=O)O1; 212.2
- [CH2]C(=O)OC1CC(NC(C)=O)OC1=O: [CH2-]C(=O)OC1CC(NC(C)=O)OC1=O; 262.1
- [CH2]C(=O)NCC(=O)C=CCC(C)C: [CH2-]C(=O)NCC(=O)C=CCC(C)C; 171.6
- CC(=O)[N]CC(=O)C=CCC(C)C: CC(=O)[N-]CC(=O)C=CCC(C)C; 302.8
- CC(=O)N[CH]C(=O)C=CCC(C)C: CC(=O)N[CH-]C(=O)C=CCC(C)C; 191.3
- [CH2]C(=O)N=C: C=NC([CH2-])=O; 201.8
- [NH]C(=O)c1nc(F)co1: [NH-]C(=O)c1nc(F)co1; 330.9